## Enthalpies of isomers, computed (isolated molecules, 298.15 K)

### C17H29NO3S2 (±1.4 kJ/mol)

{"isomer": "O=S(=O)(N[C@H]1CC[C@H]2C[C@H]3CCC[C@H]3C[C@H]2OC1)[C@@H]1CCSC1", "enthalpy_above_the_lowest_of_these_kj_per_mol": 18.7}
{"isomer": "O=S(=O)(N[C@H]1CC[C@H]2C[C@@H]3CCC[C@H]3C[C@H]2OC1)[C@H]1CCSC1", "enthalpy_above_the_lowest_of_these_kj_per_mol": 2.6}
{"isomer": "O=S(=O)(N[C@H]1CC[C@H]2C[C@@H]3CCC[C@H]3C[C@H]2OC1)[C@@H]1CCSC1", "enthalpy_above_the_lowest_of_these_kj_per_mol": 1.3}
{"isomer": "O=S(=O)(N[C@H]1CC[C@H]2C[C@H]3CCC[C@H]3C[C@@H]2OC1)[C@H]1CCSC1", "enthalpy_above_the_lowest_of_these_kj_per_mol": 0.0}

### C7H11F3O5 (±3 kJ/mol)

{"isomer": "COC(=O)C(COC(F)(F)F)(OC)OC", "enthalpy_above_the_lowest_of_these_kj_per_mol": 63.8}
{"isomer": "COC(COC(C)=O)(OC)OC(F)(F)F", "enthalpy_above_the_lowest_of_these_kj_per_mol": 13.0}
{"isomer": "COC(COC(F)(F)F)(CC(=O)O)OC", "enthalpy_above_the_lowest_of_these_kj_per_mol": 0.0}

### C5H14NO4P (±2 kJ/mol)

{"isomer": "COP(=O)(OC)OCN(C)C", "enthalpy_above_the_lowest_of_these_kj_per_mol": 113.2}
{"isomer": "CN(C)C[C@H](O)CP(=O)(O)O", "enthalpy_above_the_lowest_of_these_kj_per_mol": 52.1}
{"isomer": "CN(C)CCCOP(=O)(O)O", "enthalpy_above_the_lowest_of_these_kj_per_mol": 0.0}

### C13H22ClN3O4 (±1.3 kJ/mol)

{"isomer": "COC(=O)[C@H]1C[C@H](NC(=O)N[C@H]2CCCCO2)[C@@H](Cl)CN1", "enthalpy_above_the_lowest_of_these_kj_per_mol": 7.4}
{"isomer": "COC(=O)[C@H]1C[C@H](NC(=O)N[C@H]2CCCCO2)[C@H](Cl)CN1", "enthalpy_above_the_lowest_of_these_kj_per_mol": 5.0}
{"isomer": "COC(=O)[C@H]1C[C@@H](NC(=O)N[C@@H]2CCCCO2)[C@H](Cl)CN1", "enthalpy_above_the_lowest_of_these_kj_per_mol": 2.6}
{"isomer": "COC(=O)[C@H]1C[C@@H](NC(=O)N[C@H]2CCCCO2)[C@@H](Cl)CN1", "enthalpy_above_the_lowest_of_these_kj_per_mol": 0.0}